Geometry of CO[C@H]1CCN(Cl)C1, C5H10ClNO (computed, isolated molecules, Å, at the energy minimum):

18
CO[C@H]1CCN(Cl)C1
H -1.2686 0.0397 -1.8368
O 1.0251 -0.1896 -1.1956
H -3.0116 -0.2807 0.2742
C 0.1555 -0.0199 1.0896
H 2.9536 -0.6329 -1.5966
H 0.5193 -1.0535 1.0497
H 2.7052 0.9846 -0.8999
H -1.7194 1.4406 -0.8512
H -1.7322 -1.4896 0.0033
C 0.1966 0.5646 -0.3352
C -1.9386 -0.4304 0.1932
H 0.7231 0.5368 1.8308
N -1.2730 0.0267 1.4179
H 0.5430 1.6021 -0.3260
H 2.6037 -0.4587 0.1333
C -1.2526 0.4585 -0.8339
Cl -1.6196 -1.0353 2.7469
C 2.3905 -0.0631 -0.8636

Rotational constants (GHz): 3.564, 0.982, 0.829